Calculated positions (bohr), displacements from the relaxed shape (bohr), forces (hartree/bohr, ±0.00018) and work on the way back, half of force times distance (hartree), distorted molecules. Atoms in the order of the SMILES, hydrogens last

CC(C)(C)c1nccc(C=O)n1:

atom x y z dx dy dz Fx Fy Fz work
C1 4.073 -1.196 1.594 0.000 0.000 0.000 0.0006 0.0004 -0.0013 0.0000
C2 1.196 -1.507 1.676 0.000 0.000 0.000 -0.0035 -0.0022 -0.0055 0.0000
C3 0.475 -4.126 0.716 0.000 0.000 0.000 0.0001 0.0000 0.0001 0.0000
C4 0.278 -1.178 4.400 0.000 0.000 0.000 -0.0012 0.0006 0.0008 0.0000
C5 0.027 0.553 0.064 0.000 0.000 0.000 -0.0230 -0.0018 -0.0322 0.0000
N6 0.523 2.940 0.763 0.000 0.000 0.000 -0.0054 -0.0522 -0.0076 0.0000
C7 -0.469 4.780 -0.635 0.000 0.000 0.000 -0.0197 0.0168 -0.0280 0.0000
C8 -1.960 4.302 -2.739 0.000 0.000 0.000 0.0183 0.0205 0.0260 0.0000
C9 -2.363 1.778 -3.293 0.000 0.000 0.000 -0.0527 0.0322 -0.0739 0.0000
C10 -3.938 0.983 -5.494 0.000 0.000 0.000 -0.0135 0.0218 -0.0193 0.0000
O11 -4.943 2.464 -6.907 0.000 0.000 0.000 -0.0028 -0.0011 -0.0039 0.0000
N12 -1.670 -0.235 -2.316 -0.283 -0.132 -0.398 0.1031 -0.0337 0.1448 0.0412
H13 4.783 -1.426 -0.328 0.000 0.000 0.000 -0.0001 0.0001 0.0004 0.0000
H14 4.622 0.663 2.278 0.000 0.000 0.000 0.0000 0.0001 0.0000 0.0000
H15 4.959 -2.629 2.780 0.000 0.000 0.000 -0.0005 -0.0003 0.0001 0.0000
H16 1.115 -4.418 -1.216 0.000 0.000 0.000 0.0001 0.0000 -0.0003 0.0000
H17 -1.562 -4.402 0.753 0.000 0.000 0.000 -0.0004 -0.0001 0.0001 0.0000
H18 1.353 -5.547 1.922 0.000 0.000 0.000 -0.0002 -0.0001 -0.0003 0.0000
H19 1.155 -2.604 5.602 0.000 0.000 0.000 -0.0001 0.0000 -0.0007 0.0000
H20 -1.768 -1.407 4.519 0.000 0.000 0.000 0.0005 0.0001 0.0000 0.0000
H21 0.772 0.685 5.116 0.000 0.000 0.000 0.0000 -0.0002 -0.0002 0.0000
H22 -0.050 6.693 -0.047 0.000 0.000 0.000 0.0000 0.0001 0.0001 0.0000
H23 -2.777 5.776 -3.888 0.000 0.000 0.000 -0.0003 -0.0019 -0.0004 0.0000
H24 -4.107 -1.078 -5.721 0.000 0.000 0.000 0.0006 0.0009 0.0009 0.0000

Sum of the work: 0.0412 hartree. Energy above the relaxed shape: 0.0493 hartree

COc1ccc([C@H](Br)CCC(C)=O)cc1:

atom x y z dx dy dz Fx Fy Fz work
C1 6.345 -8.211 -0.744 0.000 0.000 0.000 0.0003 -0.0002 -0.0002 0.0000
O2 5.858 -6.568 1.307 0.000 0.000 0.000 0.0002 -0.0002 -0.0001 0.0000
C3 4.404 -4.510 0.822 0.000 0.000 0.000 -0.0004 0.0005 0.0005 0.0000
C4 3.952 -2.917 2.884 0.000 0.000 0.000 0.0000 -0.0003 -0.0002 0.0000
C5 2.489 -0.778 2.590 0.000 0.000 0.000 0.0001 0.0004 0.0000 0.0000
C6 1.439 -0.163 0.242 0.000 0.000 0.000 0.0001 -0.0006 -0.0005 0.0000
C7 -0.232 2.088 -0.098 0.000 0.000 0.000 -0.0005 0.0003 0.0000 0.0000
Br8 1.723 5.216 0.547 0.000 0.000 0.000 0.0001 0.0000 0.0002 0.0000
C9 -2.561 2.038 1.587 0.000 0.000 0.000 0.0004 0.0002 0.0002 0.0000
C10 -4.349 4.254 1.242 0.000 0.000 0.000 0.0002 -0.0004 -0.0003 0.0000
C11 -5.546 4.392 -1.352 0.000 0.000 0.000 0.0007 0.0002 0.0017 0.0000
C12 -7.033 6.750 -1.921 0.000 0.000 0.000 0.0343 0.0074 0.0607 0.0000
O13 -5.325 2.701 -2.883 0.000 0.000 0.000 -0.0004 0.0005 -0.0001 0.0000
C14 1.913 -1.752 -1.790 0.000 0.000 0.000 0.0002 0.0004 0.0005 0.0000
C15 3.384 -3.924 -1.525 0.000 0.000 0.000 0.0000 -0.0002 -0.0003 0.0000
H16 7.506 -9.725 0.006 0.000 0.000 0.000 -0.0002 0.0002 0.0000 0.0000
H17 7.368 -7.240 -2.249 0.000 0.000 0.000 -0.0001 -0.0001 0.0002 0.0000
H18 4.594 -8.995 -1.501 0.000 0.000 0.000 0.0001 0.0000 0.0000 0.0000
H19 4.776 -3.398 4.689 0.000 0.000 0.000 0.0001 -0.0001 0.0000 0.0000
H20 2.191 0.457 4.192 0.000 0.000 0.000 -0.0001 0.0000 -0.0001 0.0000
H21 -0.782 2.267 -2.066 0.000 0.000 0.000 0.0001 0.0000 0.0001 0.0000
H22 -3.550 0.284 1.137 0.000 0.000 0.000 -0.0001 -0.0001 0.0000 0.0000
H23 -1.971 1.928 3.559 0.000 0.000 0.000 -0.0001 0.0000 -0.0002 0.0000
H24 -5.897 4.132 2.607 0.000 0.000 0.000 0.0000 0.0000 0.0000 0.0000
H25 -3.399 6.046 1.624 0.000 0.000 0.000 -0.0001 -0.0001 -0.0001 0.0000
H26 -8.360 7.151 -0.398 0.000 0.000 0.000 0.0008 0.0001 0.0008 0.0000
H27 -7.952 6.559 -3.558 0.079 0.017 0.143 -0.0360 -0.0077 -0.0641 0.0061
H28 -5.738 8.349 -2.037 0.000 0.000 0.000 0.0004 -0.0002 0.0011 0.0000
H29 1.123 -1.304 -3.622 0.000 0.000 0.000 -0.0002 0.0000 0.0000 0.0000
H30 3.710 -5.113 -3.149 0.000 0.000 0.000 0.0000 0.0000 0.0001 0.0000

Sum of the work: 0.0061 hartree. Energy above the relaxed shape: 0.0055 hartree

O=Cn1ccnn1:

atom x y z dx dy dz Fx Fy Fz work
O1 1.545 -3.965 2.291 0.000 0.000 0.000 0.0308 -0.0830 0.0471 0.0000
C2 2.268 -1.899 1.716 0.000 0.000 0.000 0.0327 -0.0684 0.0419 0.0000
N3 0.471 -0.873 0.563 -0.282 -0.695 0.178 0.0178 0.2243 -0.0867 0.0882
C4 -1.654 -0.440 -0.483 0.000 0.000 0.000 -0.0641 -0.0596 -0.0010 0.0000
C5 -2.144 1.810 -1.628 0.000 0.000 0.000 0.0016 0.0048 -0.0016 0.0000
N6 -0.049 3.334 -1.421 0.000 0.000 0.000 0.0408 -0.0502 0.0379 0.0000
N7 1.690 2.138 -0.211 0.000 0.000 0.000 -0.0209 0.0237 -0.0184 0.0000
H8 4.127 -1.097 2.129 0.000 0.000 0.000 -0.0066 0.0084 -0.0062 0.0000
H9 -2.718 -2.143 -0.200 0.000 0.000 0.000 -0.0302 0.0030 -0.0135 0.0000
H10 -3.818 2.445 -2.578 0.000 0.000 0.000 -0.0019 -0.0028 0.0005 0.0000

Sum of the work: 0.0882 hartree. Energy above the relaxed shape: 0.1143 hartree

O=[N+]([O-])C[C@H](O)[C@@H](O)c1ccco1:

atom x y z dx dy dz Fx Fy Fz work
O1 5.123 0.788 5.228 -0.043 0.079 0.091 0.0148 0.0014 -0.0467 0.0024
N2 4.841 1.493 2.847 0.211 0.009 -0.196 -0.5040 -0.3333 0.5307 0.1067
O3 5.934 2.419 1.698 -0.215 0.074 0.180 0.4790 0.3523 -0.4688 0.0806
C4 1.801 1.563 2.362 -0.089 0.166 0.042 0.1034 -0.1415 -0.0622 0.0177
C5 1.447 1.653 -0.286 -0.051 -0.255 0.178 0.0859 0.0655 -0.1010 0.0195
O6 2.372 4.641 -1.170 0.269 0.203 -0.076 -0.1226 -0.0152 0.0337 0.0193
C7 -1.086 1.854 -1.026 0.192 0.268 0.188 -0.0506 -0.1359 -0.1199 0.0343
O8 -1.634 2.259 -3.776 -0.079 0.008 0.000 -0.1082 -0.1862 0.0895 -0.0035
C9 -2.302 -0.819 -0.787 -0.133 0.246 0.144 0.0038 -0.0963 -0.0194 0.0135
C10 -2.519 -3.125 -2.536 -0.173 -0.102 0.034 0.0494 0.1103 -0.0008 0.0099
C11 -3.177 -5.202 -1.010 0.136 -0.091 0.129 -0.0222 0.0123 -0.0294 0.0040
C12 -3.822 -4.332 1.224 -0.179 -0.080 -0.023 0.0478 0.0786 0.0434 0.0079
O13 -2.840 -1.691 1.640 0.116 0.083 0.221 -0.0334 -0.0331 -0.0471 0.0085
H14 1.250 -0.288 2.886 0.028 0.165 -0.014 -0.0065 -0.0198 0.0152 0.0018
H15 0.983 2.729 3.414 0.000 -0.108 -0.061 -0.0599 0.1095 0.0851 0.0085
H16 2.819 0.455 -1.804 0.199 -0.134 -0.215 -0.0421 0.0242 0.0521 0.0114
H17 3.880 4.027 -1.396 -0.021 -0.585 -0.504 0.1239 -0.0227 -0.0251 -0.0117
H18 -2.122 2.773 0.170 0.300 -0.044 0.170 -0.0592 0.0793 0.0614 0.0054
H19 -0.784 3.531 -3.969 -0.214 -0.234 0.039 0.1352 0.2102 -0.0501 0.0400
H20 -1.783 -2.826 -4.576 0.091 0.134 -0.032 -0.0213 -0.0160 0.0399 0.0027
H21 -3.832 -6.981 -1.599 -0.116 0.008 0.204 0.0017 -0.0206 -0.0104 0.0012
H22 -4.348 -4.967 2.980 -0.031 0.138 0.019 -0.0149 -0.0229 0.0299 0.0011

Sum of the work: 0.3813 hartree. Energy above the relaxed shape: 0.3644 hartree

C=CC(=C)[SiH3]:

atom x y z dx dy dz Fx Fy Fz work
C1 -3.666 1.211 -0.313 0.000 0.000 0.000 0.0104 -0.0054 0.0024 0.0000
C2 -1.315 1.763 -1.061 0.000 0.000 0.000 0.0332 -0.0007 -0.0045 0.0000
C3 1.215 0.409 -0.470 0.274 0.088 -0.102 -0.2804 -0.0903 0.1063 0.0478
C4 3.216 1.058 -1.232 0.000 0.000 0.000 0.2193 0.0753 -0.0865 0.0000
Si5 0.735 -2.533 1.696 0.000 0.000 0.000 0.0113 0.0142 -0.0120 0.0000
H6 -5.255 2.350 -0.894 0.000 0.000 0.000 0.0009 0.0004 -0.0004 0.0000
H7 -4.065 -0.389 0.898 0.000 0.000 0.000 -0.0007 -0.0003 0.0003 0.0000
H8 -1.011 3.389 -2.276 0.000 0.000 0.000 -0.0034 0.0022 -0.0010 0.0000
H9 3.409 2.706 -2.436 0.000 0.000 0.000 0.0050 0.0018 -0.0020 0.0000
H10 4.929 0.046 -0.768 0.000 0.000 0.000 0.0045 0.0020 -0.0020 0.0000
H11 3.310 -3.548 2.015 0.000 0.000 0.000 0.0002 -0.0026 0.0019 0.0000
H12 -0.333 -1.891 4.193 0.000 0.000 0.000 -0.0002 0.0018 -0.0012 0.0000
H13 -0.898 -4.481 0.545 0.000 0.000 0.000 -0.0002 0.0018 -0.0012 0.0000

Sum of the work: 0.0478 hartree. Energy above the relaxed shape: 0.0422 hartree